Bonds broken and formed (computed, gas phase, 298.15 K, bond dissociation enthalpies in kcal/mol, machine-learned potential, ±0.5 kcal/mol)

CC(C)(C)CCCC#N + N -> CC(C)(C)CC(N)CC#N + [H][H]: ΔH 17.0 kcal/mol
  broken: C-H in CC(C)(C)CCCC#N 99.9, N-H in N 107.2
  formed: C-N in CC(C)(C)CC(N)CC#N 86.0, H-H in [H][H] 104.1